# Calculated tautomers (gas phase, 298.15 K, from a machine-learned potential, ±1.5 kJ/mol)

tautomer A                  tautomer B                  ΔH (A to B) (kJ/mol)  ΔG (A to B) (kJ/mol)  B at equilibrium (%)
OCN=C(O)c1cccc(C(F)(F)F)c1  O=C(NCO)c1cccc(C(F)(F)F)c1  -50.4                 -50.9                 >99
COCOC(O)=NCCc1ccccc1        COCOC(=O)NCCc1ccccc1        -79.8                 -80.0                 >99
CCN1CC(CO)C=C1O             CCN1CC(CO)CC1=O             -114.1                -116.2                >99
CSC(O)C(O)C=O               CSC(O)C(=O)CO               -13.9                 -13.0                 >99
CSC(O)C(O)=CO               CSC(O)C(=O)CO               -34.3                 -33.4                 >99
CSC(=O)C(O)CO               CSC(O)C(=O)CO               31.8                  32.4                  <1
CSC(O)=C(O)CO               CSC(O)C(=O)CO               -37.7                 -35.1                 >99
NCOC=[N+]([O-])O            NCOC[N+](=O)[O-]            -50.4                 -51.7                 >99
[O-][N+](O)=CCCCCF          O=[N+]([O-])CCCCCF          -48.1                 -44.9                 >99